Reaction thermochemistry, computed (gas phase, 298.15 K, machine-learned potential, ±3 kJ/mol)

reaction: type; heat of reaction (kJ/mol); ΔG (kJ/mol)
- [N-]=[N+]=NC(=O)CC1CCC1 + [H][H] ⇌ CCC(C)CC(=O)N=[N+]=[N-]: opening of the four-membered ring with hydrogen; -146.2; -115.3
- [N-]=[N+]=NC(=O)CC1CCC1 + C ⇌ CCC1CCC1 + [N-]=[N+]=NC=O: exchange of groups with methane; 44.9; 37.2
- [N-]=[N+]=NC(=O)CC1CCC1 + C#C ⇌ O=C(CC1CCC1)n1ccnn1: addition of acetylene to the azide; -251.6; -198.0
- [N-]=[N+]=NC(=O)CC1CCC1 + [H][H] ⇌ CCCCCC(=O)N=[N+]=[N-]: opening of the four-membered ring with hydrogen; -142.1; -112.1
- [N-]=[N+]=NC(=O)CC1CO1 ⇌ O=C=NCC1CO1 + N#N: rearrangement of the acyl azide to the isocyanate; -228.6; -272.2
- [N-]=[N+]=NC(=O)CC1CO1 + C ⇌ CCC1CO1 + [N-]=[N+]=NC=O: exchange of groups with methane; 37.1; 29.9
- [N-]=[N+]=NC(=O)CC1CO1 + ClCl ⇌ [N-]=[N+]=NC(=O)CC1(Cl)CO1 + Cl: chlorination of a saturated carbon; -126.9; -121.9
- [N-]=[N+]=NC(=O)CC1CO1 + [H][H] ⇌ NC(=O)CC1CO1 + N#N: reduction of the azide with hydrogen; -356.3; -363.1
- [N-]=[N+]=NC(=O)CC=O + [H][H] ⇌ NC(=O)CC=O + N#N: reduction of the azide with hydrogen; -358.9; -365.4
- [N-]=[N+]=NC(=O)CC=O + C ⇌ CC(=O)N=[N+]=[N-] + CC=O: exchange of groups with methane; -4.3; -13.7
- [N-]=[N+]=NC(=O)CC=O + ClCl ⇌ [N-]=[N+]=NC(=O)C(Cl)C=O + Cl: chlorination of a saturated carbon; -96.3; -94.1
- [N-]=[N+]=NC(=O)CC=O + C#N ⇌ N#CC(O)CC(=O)N=[N+]=[N-]: addition of hydrogen cyanide to the carbonyl group; -66.8; -16.5